# Calculated enthalpies of isomers of C9H11O2P (isolated molecules, 298.15 K, ±2 kJ/mol)

isomer: relative enthalpy (kJ/mol)
CP(C)c1ccccc1C(=O)O: 0.0
CP(C)C(=C=O)Cc1ccco1: 187.0